Vibrations of N/C=C\c1ccc(C(F)(F)F)cc1, C9H8F3N, calculated (gas phase, harmonic)

Frequencies (harmonic, cm-1): 7, 54, 89, 128, 180, 209, 290, 311, 350, 398, 408, 436, 482, 549, 551, 584, 604, 642, 647, 701, 736, 760, 783, 835, 862, 879, 964, 982, 1001, 1035, 1060, 1092, 1130, 1173, 1180, 1201, 1209, 1230, 1316, 1341, 1346, 1360, 1436, 1462, 1559, 1616, 1657, 1664, 1708, 3180, 3183, 3194, 3199, 3204, 3213, 3558, 3672
Zero-point energy: 98.1 kcal/mol
Entropy at 298.15 K (vibrations below 60 cm^-1 counted as 60): 442.2 J/(mol K)
Rotational constants (GHz): 2.158, 0.370, 0.339